Enthalpies of homolysis, calculated (gas phase, 298.15 K, from a machine-learned potential, ±0.4 kcal/mol)

Sc1nc(Br)co1

bond	radicals formed	enthalpy of homolysis (kcal/mol)
C-H	Sc1nc(Br)[c]o1 + [H] (hydrogen atom)	123.6
C-S	[SH] (sulfanyl radical) + Brc1co[c]n1	94.3
C-Br	Sc1n[c]co1 + [Br] (bromine atom)	85.2
S-H	[S]c1nc(Br)co1 + [H] (hydrogen atom)	79.9

Brc1csc(Br)n1

bond	radicals formed	enthalpy of homolysis (kcal/mol)
C-H	Brc1[c]sc(Br)n1 + [H] (hydrogen atom)	119.8
C-Br	[Br] (bromine atom) + Brc1n[c]cs1	81.7
C-Br	Brc1cs[c]n1 + [Br] (bromine atom)	78.7

Brc1cscn1

bond	radicals formed	enthalpy of homolysis (kcal/mol)
C-H	Brc1[c]scn1 + [H] (hydrogen atom)	120.2
C-H	Brc1cs[c]n1 + [H] (hydrogen atom)	112.4
C-Br	[Br] (bromine atom) + [c]1cscn1	81.9

Brc1nccs1

bond	radicals formed	enthalpy of homolysis (kcal/mol)
C-H	Brc1nc[c]s1 + [H] (hydrogen atom)	118.5
C-H	Brc1n[c]cs1 + [H] (hydrogen atom)	114.8
C-Br	[Br] (bromine atom) + [c]1nccs1	78.3